Electron affinities of radicals, computed (isolated molecules, 298.15 K, ±0.02 eV)

| radical | anion | electron affinity (eV) |
| --- | --- | --- |
| N#Cc1nc([NH])c[nH]1 | N#Cc1nc([NH-])c[nH]1 | 1.754 |
| N#Cc1nc([S])c[nH]1 | N#Cc1nc([S-])c[nH]1 | 2.562 |
| N#CC1=NC(N)=C[N]1 | N#Cc1nc(N)c[n-]1 | 2.789 |
| N#CC1=NC(S)=C[N]1 | N#Cc1nc(S)c[n-]1 | 3.422 |